Conformers, computed (isolated molecules, atoms numbered as in the SMILES, hydrogens last, machine-learned potential, ±0.1 kcal/mol)

C=C[C@@H](S/C=C/C(F)F)c1ccc(C)cc1

| conformer | shape | ΔE (kcal/mol) |
| --- | --- | --- |
| 1 | C1-C2-C3-S4 115°; C2-C3-S4-C5 -61°; C3-S4-C5-C6 -160°; C5-C6-C7-F8 119°; C2-C3-C10-C11 117° | 0.00 |
| 2 | C1-C2-C3-S4 118°; C2-C3-S4-C5 76°; C3-S4-C5-C6 -155°; C5-C6-C7-F8 -125°; C2-C3-C10-C11 0° | 1.03 |
| 3 | C1-C2-C3-S4 109°; C2-C3-S4-C5 173°; C3-S4-C5-C6 158°; C5-C6-C7-F8 8°; C2-C3-C10-C11 -64° | 1.12 |
| 4 | C1-C2-C3-S4 -127°; C2-C3-S4-C5 -176°; C3-S4-C5-C6 156°; C5-C6-C7-F8 -3°; C2-C3-C10-C11 109° | 1.15 |
| 5 | C1-C2-C3-S4 -124°; C2-C3-S4-C5 -173°; C3-S4-C5-C6 179°; C5-C6-C7-F8 -3°; C2-C3-C10-C11 107° | 1.22 |

C=C[C@@H](S/C=C\C(F)F)c1ccc(C)cc1

| conformer | shape | ΔE (kcal/mol) |
| --- | --- | --- |
| 1 | C1-C2-C3-S4 110°; C2-C3-S4-C5 173°; C3-S4-C5-C6 149°; C5-C6-C7-F8 -141°; C2-C3-C10-C11 -61° | 0.00 |
| 2 | C1-C2-C3-S4 111°; C2-C3-S4-C5 174°; C3-S4-C5-C6 153°; C5-C6-C7-F8 -144°; C2-C3-C10-C11 118° | 0.01 |
| 3 | C1-C2-C3-S4 116°; C2-C3-S4-C5 -59°; C3-S4-C5-C6 170°; C5-C6-C7-F8 -134°; C2-C3-C10-C11 119° | 0.11 |
| 4 | C1-C2-C3-S4 -126°; C2-C3-S4-C5 -173°; C3-S4-C5-C6 -178°; C5-C6-C7-F8 -122°; C2-C3-C10-C11 105° | 0.35 |
| 5 | C1-C2-C3-S4 0°; C2-C3-S4-C5 73°; C3-S4-C5-C6 175°; C5-C6-C7-F8 -128°; C2-C3-C10-C11 156° | 0.91 |